**Conformers, computed (gas phase, atoms numbered as in the SMILES, hydrogens last, from a machine-learned potential, ±0.4 kJ/mol)**

O[C@@H](CF)c1cccs1:

{"conformer": "1", "shape": "H10-O1-C2-C3 49°; O1-C2-C3-F4 -59°; O1-C2-C5-C6 145°", "relative_energy_kj_per_mol": 0.0}
{"conformer": "2", "shape": "H10-O1-C2-C3 51°; O1-C2-C3-F4 -60°; O1-C2-C5-C6 -29°", "relative_energy_kj_per_mol": 1.9}
{"conformer": "3", "shape": "H10-O1-C2-C3 -67°; O1-C2-C3-F4 62°; O1-C2-C5-C6 -129°", "relative_energy_kj_per_mol": 5.4}
{"conformer": "4", "shape": "H10-O1-C2-C3 -169°; O1-C2-C3-F4 -174°; O1-C2-C5-C6 136°", "relative_energy_kj_per_mol": 5.6}

ONc1cccc(/C=N/c2c[nH]c3c2CCN3)c1:

{"conformer": "1", "shape": "H19-O1-N2-C3 124°; O1-N2-C3-C4 -30°; C6-C7-C8-N9 178°; C8-N9-C10-C11 -37°", "relative_energy_kj_per_mol": 0.0}
{"conformer": "2", "shape": "H19-O1-N2-C3 118°; O1-N2-C3-C4 157°; C6-C7-C8-N9 -178°; C8-N9-C10-C11 38°", "relative_energy_kj_per_mol": 0.0}
{"conformer": "3", "shape": "H19-O1-N2-C3 -122°; O1-N2-C3-C4 -157°; C6-C7-C8-N9 -1°; C8-N9-C10-C11 35°", "relative_energy_kj_per_mol": 0.6}
{"conformer": "4", "shape": "H19-O1-N2-C3 -122°; O1-N2-C3-C4 -157°; C6-C7-C8-N9 -3°; C8-N9-C10-C11 -38°", "relative_energy_kj_per_mol": 1.8}
{"conformer": "5", "shape": "H19-O1-N2-C3 122°; O1-N2-C3-C4 -26°; C6-C7-C8-N9 3°; C8-N9-C10-C11 38°", "relative_energy_kj_per_mol": 2.1}

Fc1cc(Cc2ccccc2)on1:

{"conformer": "1", "shape": "C3-C4-C5-C6 1°; C4-C5-C6-C7 85°", "relative_energy_kj_per_mol": 0.0}
{"conformer": "2", "shape": "C3-C4-C5-C6 -100°; C4-C5-C6-C7 104°", "relative_energy_kj_per_mol": 3.5}
{"conformer": "3", "shape": "C3-C4-C5-C6 81°; C4-C5-C6-C7 -125°", "relative_energy_kj_per_mol": 3.8}